A relaxed molecule: calculated positions (Å); atoms in no particular order

17
C4H9ClO3
C -1.751 -0.311 1.174
C 2.215 -0.624 -0.020
H 2.119 -1.282 -0.883
H -0.848 1.593 1.040
C -1.134 0.798 0.351
H -0.738 -1.044 -1.337
H -2.597 0.055 1.745
O -0.126 -0.337 -1.568
Cl -2.401 -1.646 0.155
H -1.853 1.208 -0.357
H 2.788 0.259 -0.294
H 0.821 1.504 -1.822
H 2.715 -1.149 0.786
H -1.021 -0.765 1.833
O 0.938 -0.259 0.485
C 0.125 0.418 -0.417
O 0.746 1.583 -0.868

Bonds of each atom but hydrogen, with their lengths:
C1: C5 1.513, H7 1.084, Cl9 1.801, H14 1.083
C2: H3 1.089, H11 1.088, H13 1.084, O15 1.421
C5: C1 1.513, H4 1.090, H10 1.089, C16 1.523
O8: H6 0.963, C16 1.399
Cl9: C1 1.801
O15: C2 1.421, C16 1.390
C16: C5 1.523, O8 1.399, O15 1.390, O17 1.395
O17: H12 0.960, C16 1.395

SMILES: COC(O)(O)CCCl

Atoms in the order of the SMILES: C2, O15, C16, O17, O8, C5, C1, Cl9